Calculated bond strengths of CC(=NO)C(C)(C)C (gas phase, 298.15 K, machine-learned potential, ±0.02 eV):

{"bond": "C-C", "radicals_formed": "methyl radical, [CH3] + CC(C)(C)[C]=NO", "bond_dissociation_enthalpy_ev": 4.158}
{"bond": "N-O", "radicals_formed": "CC(=[N])C(C)(C)C + hydroxyl radical, [OH]", "bond_dissociation_enthalpy_ev": 2.671}
{"bond": "C-C", "radicals_formed": "C[C]=NO + tert-butyl radical, C[C](C)C", "bond_dissociation_enthalpy_ev": 4.002}
{"bond": "C-C", "radicals_formed": "C[C](C)C(C)=NO + methyl radical, [CH3]", "bond_dissociation_enthalpy_ev": 3.259}
{"bond": "C-H", "radicals_formed": "[CH2]C(=NO)C(C)(C)C + hydrogen atom, [H]", "bond_dissociation_enthalpy_ev": 3.932}
{"bond": "O-H", "radicals_formed": "CC(=N[O])C(C)(C)C + hydrogen atom, [H]", "bond_dissociation_enthalpy_ev": 3.675}
{"bond": "C-H", "radicals_formed": "[CH2]C(C)(C)C(C)=NO + hydrogen atom, [H]", "bond_dissociation_enthalpy_ev": 4.430}